# Reaction enthalpies from bond strengths (computed, gas phase, 298.15 K, bond dissociation enthalpies in kJ/mol, ±2 kJ/mol)

CC(C)(CO)C(=O)O + hydrogen peroxide, OO -> CC(C)(O)CO + O=C(O)O; broken C-C in CC(C)(CO)C(=O)O 384.7, O-O in hydrogen peroxide, OO 209.5; formed C-O in CC(C)(O)CO 409.8, C-O in O=C(O)O 465.2; ΔH 594.2 - 875.0 = -280.8 kJ/mol